Calculated geometry (gas phase, Å, at the energy minimum)

32
C10H15ClN4O2
H -0.834 -5.245 -1.500
H 2.269 -0.416 -0.225
C -1.799 -1.315 0.511
C 1.403 0.812 -1.783
C 0.312 0.115 0.407
C 1.612 0.447 -0.319
N -1.278 4.551 1.355
H -2.359 3.067 0.440
N -0.101 4.905 1.908
H -1.604 -1.716 1.505
C 0.323 -2.301 -0.378
O -0.881 -2.907 -2.358
C -0.390 -3.268 -1.305
Cl 0.713 -0.305 2.117
H -0.744 -0.675 -1.229
H 1.789 4.310 2.376
C -1.407 3.336 0.875
H 0.514 -2.749 0.598
C 0.856 4.000 1.926
H -2.373 -2.048 -0.053
H 2.092 1.260 0.216
N -0.421 -4.560 -0.894
H 1.287 -2.101 -0.846
C -0.496 -1.023 -0.225
H 1.029 -0.027 -2.368
O -0.605 1.210 0.396
C -0.341 2.412 0.923
H -0.011 -4.849 -0.028
H 2.348 1.128 -2.219
N 0.809 2.739 1.451
H 0.696 1.635 -1.887
H -2.406 -0.419 0.614

Structure: CC[C@@](Cl)(Oc1cnncn1)[C@H](C)CC(N)=O